**Bonds broken and formed, computed (isolated molecules, 298.15 K, bond dissociation enthalpies in kJ/mol, ±2 kJ/mol)**

CCCCC(Br)SC + water (O) → CCCCC(O)Br + methanethiol (CS); broken C-S in CCCCC(Br)SC 301, O-H in water (O) 496; formed C-O in CCCCC(O)Br 404, S-H in methanethiol (CS) 360; ΔH 797 - 764 = 33 kJ/mol

CC(C)c1cnc(C(C)C)nc1 + chlorine (ClCl) → CC(C)c1cnc(C(C)(C)Cl)nc1 + hydrogen chloride (Cl); broken C-H in CC(C)c1cnc(C(C)C)nc1 359, Cl-Cl in chlorine (ClCl) 242; formed C-Cl in CC(C)c1cnc(C(C)(C)Cl)nc1 297, H-Cl in hydrogen chloride (Cl) 431; ΔH 601 - 728 = -127 kJ/mol

O=C(OCO)c1cccc(O)c1 + hydrogen ([H][H]) → O=C(OCO)c1ccccc1 + water (O); broken C-O in O=C(OCO)c1cccc(O)c1 468, H-H in hydrogen ([H][H]) 435; formed C-H in O=C(OCO)c1ccccc1 473, O-H in water (O) 496; ΔH 903 - 969 = -66 kJ/mol